Conformers, computed (gas phase, atoms numbered as in the SMILES, hydrogens last, ±0.4 kJ/mol)

C/C(=C\C(F)(F)F)CF

conformer: shape | relative energy (kJ/mol)
- 1: C2-C3-C4-F5 -63°; C1-C2-C8-F9 180° | 0.0
- 2: C2-C3-C4-F5 61°; C1-C2-C8-F9 -55° | 2.7

C=C(CO/C=C/CC)OC

- 1: C1-C2-C3-O4 -13°; C2-C3-O4-C5 -81°; C3-O4-C5-C6 5°; C5-C6-C7-C8 -119°; C1-C2-O9-C10 -2° | 0.0
- 2: C1-C2-C3-O4 0°; C2-C3-O4-C5 -180°; C3-O4-C5-C6 0°; C5-C6-C7-C8 -1°; C1-C2-O9-C10 0° | 0.6
- 3: C1-C2-C3-O4 -111°; C2-C3-O4-C5 -178°; C3-O4-C5-C6 0°; C5-C6-C7-C8 -117°; C1-C2-O9-C10 3° | 1.0
- 4: C1-C2-C3-O4 12°; C2-C3-O4-C5 81°; C3-O4-C5-C6 -5°; C5-C6-C7-C8 2°; C1-C2-O9-C10 2° | 2.8
- 5: C1-C2-C3-O4 -135°; C2-C3-O4-C5 74°; C3-O4-C5-C6 0°; C5-C6-C7-C8 0°; C1-C2-O9-C10 3° | 6.5

CCC/C(O)=C\c1ccco1

- 1: C1-C2-C3-C4 -177°; C2-C3-C4-O5 88°; C3-C4-O5-H19 -175°; C4-C6-C7-C8 -173° | 0.0
- 2: C1-C2-C3-C4 65°; C2-C3-C4-O5 69°; C3-C4-O5-H19 -178°; C4-C6-C7-C8 -175° | 0.3
- 3: C1-C2-C3-C4 59°; C2-C3-C4-O5 -95°; C3-C4-O5-H19 178°; C4-C6-C7-C8 177° | 2.1
- 4: C1-C2-C3-C4 65°; C2-C3-C4-O5 -91°; C3-C4-O5-H19 180°; C4-C6-C7-C8 -17° | 2.4
- 5: C1-C2-C3-C4 -65°; C2-C3-C4-O5 -69°; C3-C4-O5-H19 -6°; C4-C6-C7-C8 175° | 3.8

CS(=O)(=O)c1ccc2cnc(Cc3ccccc3)cc2c1

- 1: C1-S2-C5-C6 -83°; N10-C11-C12-C13 -180°; C11-C12-C13-C14 90° | 0.0
- 2: C1-S2-C5-C6 -86°; N10-C11-C12-C13 178°; C11-C12-C13-C14 88° | 0.0
- 3: C1-S2-C5-C6 -84°; N10-C11-C12-C13 79°; C11-C12-C13-C14 -79° | 2.1
- 4: C1-S2-C5-C6 84°; N10-C11-C12-C13 82°; C11-C12-C13-C14 -71° | 2.6

CO[C@H]1CC[C@H]2CCCC[C@H]2N1

- 1: C1-O2-C3-C4 -57°; O2 on C3 equatorial; C7 on C6 axial; C10 on C11 equatorial; C5 on C6 equatorial; N12 on C11 axial | 0.0
- 2: C1-O2-C3-C4 172°; O2 on C3 equatorial; C7 on C6 axial; C10 on C11 equatorial; C5 on C6 equatorial; N12 on C11 axial | 1.4
- 3: C1-O2-C3-C4 79°; O2 on C3 equatorial; C7 on C6 axial; C10 on C11 equatorial; C5 on C6 equatorial; N12 on C11 axial | 2.2
- 4: C1-O2-C3-C4 171° | 19.4
- 5: C1-O2-C3-C4 168° | 30.2

CO[C@H]1CC[C@H]2CCCC[C@@H]2N1

- 1: C1-O2-C3-C4 177°; O2 on C3 axial; C7 on C6 equatorial; C10 on C11 equatorial; C5 on C6 equatorial; N12 on C11 equatorial | 0.0
- 2: C1-O2-C3-C4 73°; O2 on C3 axial; C7 on C6 equatorial; C10 on C11 equatorial; C5 on C6 equatorial; N12 on C11 equatorial | 3.9
- 3: C1-O2-C3-C4 172°; O2 on C3 axial; C7 on C6 equatorial; C10 on C11 equatorial; C5 on C6 equatorial; N12 on C11 equatorial | 7.0
- 4: C1-O2-C3-C4 71°; O2 on C3 axial; C7 on C6 equatorial; C10 on C11 equatorial; C5 on C6 equatorial; N12 on C11 equatorial | 22.0
- 5: C1-O2-C3-C4 -40°; O2 on C3 axial; C7 on C6 equatorial; C10 on C11 equatorial; C5 on C6 equatorial; N12 on C11 equatorial | 25.1